# Electron affinities of radicals (calculated, gas phase, 298.15 K, machine-learned potential, ±0.5 kcal/mol)

radical	anion	electron affinity (kcal/mol)
[CH2]C(=O)Nc1ccc(C2CC2)[nH]1	[CH2-]C(=O)Nc1ccc(C2CC2)[nH]1	46.1
CC(=O)[N]c1ccc(C2CC2)[nH]1	CC(=O)[N-]c1ccc(C2CC2)[nH]1	48.6
CC(=O)NC1=CC=C(C2CC2)[N]1	CC(=O)Nc1ccc(C2CC2)[n-]1	46.1
[CH2]C(=O)Nc1ccc(Cc2ccccc2)[nH]1	[CH2-]C(=O)Nc1ccc(Cc2ccccc2)[nH]1	47.3
CC(=O)[N]c1ccc(Cc2ccccc2)[nH]1	CC(=O)[N-]c1ccc(Cc2ccccc2)[nH]1	51.8
CC(=O)NC1=CC=C(Cc2ccccc2)[N]1	CC(=O)Nc1ccc(Cc2ccccc2)[n-]1	51.3
[CH2]C(=O)Nc1ccc(F)[nH]1	[CH2-]C(=O)Nc1ccc(F)[nH]1	49.3
CC(=O)[N]c1ccc(F)[nH]1	CC(=O)[N-]c1ccc(F)[nH]1	53.4
CC(=O)NC1=CC=C(F)[N]1	CC(=O)Nc1ccc(F)[n-]1	51.1
[CH2]C(=O)Nc1ccc(OC(C)=O)[nH]1	[CH2-]C(=O)Nc1ccc(OC(C)=O)[nH]1	50.4
CC(=O)[N]c1ccc(OC(C)=O)[nH]1	CC(=O)[N-]c1ccc(OC(C)=O)[nH]1	54.6
[CH2]C(=O)Oc1ccc(NC(C)=O)[nH]1	[CH2-]C(=O)Oc1ccc(NC(C)=O)[nH]1	54.7
CC(=O)NC1=CC=C(OC(C)=O)[N]1	CC(=O)Nc1ccc(OC(C)=O)[n-]1	53.2
[CH2]C(=O)Nc1ccc(S)[nH]1	[CH2-]C(=O)Nc1ccc(S)[nH]1	50.4
CC(=O)[N]c1ccc(S)[nH]1	CC(=O)[N-]c1ccc(S)[nH]1	56.4
CC(=O)Nc1ccc([S])[nH]1	CC(=O)Nc1ccc([S-])[nH]1	46.8
CC(=O)NC1=CC=C(S)[N]1	CC(=O)Nc1ccc(S)[n-]1	49.5
[CH2]C(=O)Nc1ccc[nH]1	[CH2-]C(=O)Nc1ccc[nH]1	46.4
CC(=O)[N]c1ccc[nH]1	CC(=O)[N-]c1ccc[nH]1	51.9
CC(=O)NC1=CC=C[N]1	CC(=O)Nc1ccc[n-]1	50.0
[CH2]C(=O)Oc1ccc(-c2ccc(C)cc2)[nH]1	[CH2-]C(=O)Oc1ccc(-c2ccc(C)cc2)[nH]1	57.7
CC(=O)OC1=CC=C(c2ccc(C)cc2)[N]1	CC(=O)Oc1ccc(-c2ccc(C)cc2)[n-]1	57.2
[CH2]C(=O)Oc1ccc(C(C)=O)[nH]1	[CH2-]C(=O)Oc1ccc(C(C)=O)[nH]1	60.9
[CH2]C(=O)c1ccc(OC(C)=O)[nH]1	[CH2-]C(=O)c1ccc(OC(C)=O)[nH]1	49.7
CC(=O)OC1=CC=C(C(C)=O)[N]1	CC(=O)Oc1ccc(C(C)=O)[n-]1	69.8